Reaction energies (calculated, gas phase, 298.15 K, machine-learned potential, ±0.9 kcal/mol):

reaction	type	heat of reaction (kcal/mol)
CP(C)NC(C(=O)O)c1ccc([N+](=O)[O-])cc1 + methanol (CO) = COC(=O)C(NP(C)C)c1ccc([N+](=O)[O-])cc1 + water (O)	esterification with methanol	-5.4
CP(C)NC(C(=O)O)c1ccc([N+](=O)[O-])cc1 + methylamine (CN) = CNC(=O)C(NP(C)C)c1ccc([N+](=O)[O-])cc1 + water (O)	condensation of the acid with methylamine	-8.0
CC(=O)Nc1cccc(CC(=O)O)c1 = CC(=O)Nc1cccc(C)c1 + carbon dioxide (O=C=O)	loss of carbon dioxide	-8.0
CC(=O)Nc1cccc(CC(=O)O)c1 + nitric acid (O[N+](=O)[O-]) = CC(=O)Nc1ccc([N+](=O)[O-])c(CC(=O)O)c1 + water (O)	nitration of the aromatic ring with nitric acid	-29.7
FC(COc1ccccc1)c1ccccc1 + nitric acid (O[N+](=O)[O-]) = O=[N+]([O-])c1ccccc1OCC(F)c1ccccc1 + water (O)	nitration of the aromatic ring with nitric acid	-25.7
FC(COc1ccccc1)c1ccccc1 + chlorine (ClCl) = FC(c1ccccc1)C(Cl)Oc1ccccc1 + hydrogen chloride (Cl)	chlorination of a saturated carbon	-30.6